Conformers (calculated, gas phase, atoms numbered as in the SMILES, hydrogens last, machine-learned potential, ±0.4 kJ/mol):

**C=C[C@H](Oc1ccccc1)S/C=C/S(C)(=O)=O**

| conformer | shape | energy above the lowest (kJ/mol) |
| --- | --- | --- |
| 1 | C1-C2-C3-O4 -127°; C2-C3-O4-C5 174°; C3-O4-C5-C6 -67°; C2-C3-S11-C12 -157°; C3-S11-C12-C13 -166° | 0.0 |
| 2 | C1-C2-C3-O4 7°; C2-C3-O4-C5 83°; C3-O4-C5-C6 172°; C2-C3-S11-C12 61°; C3-S11-C12-C13 175° | 1.2 |
| 3 | C1-C2-C3-O4 -127°; C2-C3-O4-C5 166°; C3-O4-C5-C6 176°; C2-C3-S11-C12 67°; C3-S11-C12-C13 -170° | 2.1 |
| 4 | C1-C2-C3-O4 -132°; C2-C3-O4-C5 161°; C3-O4-C5-C6 -175°; C2-C3-S11-C12 -69°; C3-S11-C12-C13 -174° | 2.1 |
| 5 | C1-C2-C3-O4 -131°; C2-C3-O4-C5 162°; C3-O4-C5-C6 -177°; C2-C3-S11-C12 -70°; C3-S11-C12-C13 175° | 3.4 |

**C=C[C@H](Oc1ccccc1)S/C=C\S(C)(=O)=O**

| conformer | shape | energy above the lowest (kJ/mol) |
| --- | --- | --- |
| 1 | C1-C2-C3-O4 5°; C2-C3-O4-C5 178°; C3-O4-C5-C6 -22°; C2-C3-S11-C12 67°; C3-S11-C12-C13 151° | 0.0 |
| 2 | C1-C2-C3-O4 2°; C2-C3-O4-C5 163°; C3-O4-C5-C6 -179°; C2-C3-S11-C12 63°; C3-S11-C12-C13 -169° | 4.6 |
| 3 | C1-C2-C3-O4 -125°; C2-C3-O4-C5 168°; C3-O4-C5-C6 -6°; C2-C3-S11-C12 73°; C3-S11-C12-C13 171° | 9.9 |
| 4 | C1-C2-C3-O4 -5°; C2-C3-O4-C5 -84°; C3-O4-C5-C6 33°; C2-C3-S11-C12 -172°; C3-S11-C12-C13 -157° | 10.9 |
| 5 | C1-C2-C3-O4 -137°; C2-C3-O4-C5 83°; C3-O4-C5-C6 -7°; C2-C3-S11-C12 -179°; C3-S11-C12-C13 166° | 13.7 |